Conformers of CC(=O)C[C@H](O)/C=C\C1CC1 (calculated, isolated molecules, atoms numbered as in the SMILES, hydrogens last, from a machine-learned potential, ±0.004 eV):

conformer: shape, energy above the lowest (eV)
1: C1-C2-C4-C5 -169°; C2-C4-C5-O6 -62°; C4-C5-O6-H18 62°; C4-C5-C7-C8 -83°; C7-C8-C9-C10 141°; hydrogen bond O6-H···O3 2.08 Å, 0.000
2: C1-C2-C4-C5 162°; C2-C4-C5-O6 63°; C4-C5-O6-H18 -59°; C4-C5-C7-C8 -83°; C7-C8-C9-C10 142°; hydrogen bond O6-H···O3 2.05 Å, 0.039
3: C1-C2-C4-C5 -156°; C2-C4-C5-O6 -167°; C4-C5-O6-H18 -174°; C4-C5-C7-C8 -113°; C7-C8-C9-C10 -143°, 0.050
4: C1-C2-C4-C5 -174°; C2-C4-C5-O6 -61°; C4-C5-O6-H18 63°; C4-C5-C7-C8 -97°; C7-C8-C9-C10 -131°; hydrogen bond O6-H···O3 2.09 Å, 0.079
5: C1-C2-C4-C5 164°; C2-C4-C5-O6 62°; C4-C5-O6-H18 -59°; C4-C5-C7-C8 -94°; C7-C8-C9-C10 -70°; hydrogen bond O6-H···O3 2.06 Å, 0.116